**Computed conformers (gas phase, atoms numbered as in the SMILES, hydrogens last, ±0.1 kcal/mol)**

CP(C)[C@@H]1Cc2ccccc21:

conformer: shape | energy above the lowest (kcal/mol)
- 1: C1-P2-C4-C5 165° | 0.00
- 2: C1-P2-C4-C5 -58° | 0.54
- 3: C1-P2-C4-C5 176° | 0.58

CC(C)(C)C[C@@H](Cl)OC(F)(F)F:

- 1: C1-C2-C5-C6 -53°; C2-C5-C6-Cl7 169°; C5-C6-O8-C9 149°; C6-O8-C9-F10 -63° | 0.00
- 2: C1-C2-C5-C6 -67°; C2-C5-C6-Cl7 79°; C5-C6-O8-C9 143°; C6-O8-C9-F10 -63° | 1.28
- 3: C1-C2-C5-C6 62°; C2-C5-C6-Cl7 -70°; C5-C6-O8-C9 140°; C6-O8-C9-F10 178° | 2.99
- 4: C1-C2-C5-C6 -166°; C2-C5-C6-Cl7 175°; C5-C6-O8-C9 -75°; C6-O8-C9-F10 157° | 3.29

CSc1ncncc1F:

- 1: C1-S2-C3-N4 0° | 0.00
- 2: C1-S2-C3-N4 -166° | 4.25

14
CSc1ncncc1F conformer 1, 0.00 kcal/mol
C -1.8450 1.2789 1.4470
S -0.9043 -0.2171 1.7764
C 0.0398 -0.2999 0.3132
N -0.0846 0.6164 -0.6427
C 0.6838 0.4671 -1.7274
N 1.5622 -0.4963 -1.9669
C 1.6869 -1.4212 -1.0036
C 0.9431 -1.3518 0.1468
F 1.0698 -2.2738 1.1050
H -2.4697 1.4257 2.3241
H -1.1795 2.1253 1.3134
H -2.4619 1.1534 0.5633
H 0.5692 1.2218 -2.4929
H 2.3903 -2.2284 -1.1556

14
CSc1ncncc1F conformer 2, 4.25 kcal/mol
C -0.0128 0.2286 -2.6595
S 0.4847 -1.1509 -1.6079
C 0.2457 -0.6007 0.0325
N 0.8399 -1.3812 0.9421
C 0.7161 -1.0499 2.2228
N 0.0713 0.0019 2.7246
C -0.5369 0.7750 1.8237
C -0.4875 0.4991 0.4739
F -1.1616 1.2900 -0.3722
H 0.3308 -0.0562 -3.6513
H -1.0876 0.3666 -2.6737
H 0.4853 1.1456 -2.3629
H 1.2011 -1.7050 2.9326
H -1.0886 1.6372 2.1753

C1CC[C@@H]2C[C@@H](C[C@@H]3CC[C@@H]4NCN[C@H]4N3)CC[C@H]2C1:

- 1: C5-C6-C7-C8 -57°; C6-C7-C8-C9 -65° | 0.00
- 2: C5-C6-C7-C8 -76°; C6-C7-C8-C9 -172° | 1.44
- 3: C5-C6-C7-C8 -172°; C6-C7-C8-C9 -177° | 1.63
- 4: C5-C6-C7-C8 51°; C6-C7-C8-C9 -178° | 2.18
- 5: C5-C6-C7-C8 -176°; C6-C7-C8-C9 41° | 2.21

C=CCCO/C=C/SC:

- 1: C1-C2-C3-C4 118°; C2-C3-C4-O5 64°; C3-C4-O5-C6 180°; C4-O5-C6-C7 -1°; C6-C7-S8-C9 -116° | 0.00
- 2: C1-C2-C3-C4 117°; C2-C3-C4-O5 176°; C3-C4-O5-C6 180°; C4-O5-C6-C7 1°; C6-C7-S8-C9 115° | 0.04
- 3: C1-C2-C3-C4 115°; C2-C3-C4-O5 176°; C3-C4-O5-C6 180°; C4-O5-C6-C7 -1°; C6-C7-S8-C9 -112° | 0.07
- 4: C1-C2-C3-C4 -122°; C2-C3-C4-O5 66°; C3-C4-O5-C6 -179°; C4-O5-C6-C7 -1°; C6-C7-S8-C9 -112° | 0.43
- 5: C1-C2-C3-C4 121°; C2-C3-C4-O5 -66°; C3-C4-O5-C6 178°; C4-O5-C6-C7 -1°; C6-C7-S8-C9 -116° | 0.44

C=CCCO/C=C\SC:

- 1: C1-C2-C3-C4 121°; C2-C3-C4-O5 63°; C3-C4-O5-C6 179°; C4-O5-C6-C7 161°; C6-C7-S8-C9 -157° | 0.00
- 2: C1-C2-C3-C4 120°; C2-C3-C4-O5 62°; C3-C4-O5-C6 178°; C4-O5-C6-C7 164°; C6-C7-S8-C9 -172° | 0.01
- 3: C1-C2-C3-C4 -116°; C2-C3-C4-O5 -176°; C3-C4-O5-C6 -175°; C4-O5-C6-C7 -163°; C6-C7-S8-C9 172° | 0.25
- 4: C1-C2-C3-C4 -114°; C2-C3-C4-O5 -62°; C3-C4-O5-C6 95°; C4-O5-C6-C7 -157°; C6-C7-S8-C9 160° | 0.40
- 5: C1-C2-C3-C4 4°; C2-C3-C4-O5 -69°; C3-C4-O5-C6 178°; C4-O5-C6-C7 178°; C6-C7-S8-C9 49° | 0.62